Isomers of C15H21NO4 (calculated, isolated molecules, 298.15 K, ±0.3 kcal/mol)

| isomer | ΔH relative to the lowest isomer listed (kcal/mol) |
| --- | --- |
| COc1ccc(OC[C@@H]2C[C@H]3C[C@@]3(O)[C@@H]2CO)c(C)n1 | 1.2 |
| COc1ccc(OC[C@@H]2C[C@H]3C[C@@]3(O)[C@H]2CO)c(C)n1 | 0.0 |